## Bond dissociation enthalpy by substituent, computed (isolated molecules, 298.15 K, ±2 kJ/mol)

substituent: molecule | product | bond dissociation enthalpy (kJ/mol)
aminomethyl: NCc1ccc(N)cc1 | NCc1[c]cc(N)cc1 + [H] | 469.4
methoxy: COc1ccc(N)cc1 | COc1[c]cc(N)cc1 + [H] | 470.4
allyl: C=CCc1ccc(N)cc1 | C=CCc1[c]cc(N)cc1 + [H] | 470.8
methylsulfinyl: CS(=O)c1ccc(N)cc1 | CS(=O)c1[c]cc(N)cc1 + [H] | 471.1
chloromethyl: Nc1ccc(CCl)cc1 | Nc1c[c]c(CCl)cc1 + [H] | 472.5
mercapto: Nc1ccc(S)cc1 | Nc1c[c]c(S)cc1 + [H] | 473.5
propynyl: CC#Cc1ccc(N)cc1 | CC#Cc1[c]cc(N)cc1 + [H] | 475.0
hydroperoxy: Nc1ccc(OO)cc1 | Nc1c[c]c(OO)cc1 + [H] | 477.7

acetyl: CSc1ccnc(C(C)=O)n1 | CSc1[c]cnc(C(C)=O)n1 + [H] | 480.5
benzyl: CSc1ccnc(Cc2ccccc2)n1 | CSc1[c]cnc(Cc2ccccc2)n1 + [H] | 480.7
formyl: CSc1ccnc(C=O)n1 | CSc1[c]cnc(C=O)n1 + [H] | 480.9
methyl: CSc1ccnc(C)n1 | CSc1[c]cnc(C)n1 + [H] | 480.9
phenyl: CSc1ccnc(-c2ccccc2)n1 | CSc1[c]cnc(-c2ccccc2)n1 + [H] | 481.8
carboxy: CSc1ccnc(C(=O)O)n1 | CSc1[c]cnc(C(=O)O)n1 + [H] | 482.9
nitro: CSc1ccnc([N+](=O)[O-])n1 | CSc1[c]cnc([N+](=O)[O-])n1 + [H] | 484.9
amino: CSc1ccnc(N)n1 | CSc1[c]cnc(N)n1 + [H] | 486.3

bromo: C#CCC(N)CBr | C#C[CH2] + N[CH]CBr | 280.4
nitro: C#CCC(N)C[N+](=O)[O-] | C#C[CH2] + N[CH]C[N+](=O)[O-] | 290.1
acetoxy: C#CCC(N)COC(C)=O | C#C[CH2] + CC(=O)OC[CH]N | 292.9
trifluoromethyl: C#CCC(N)CC(F)(F)F | C#C[CH2] + N[CH]CC(F)(F)F | 299.9
carbamoyl: C#CCC(N)CC(N)=O | C#C[CH2] + N[CH]CC(N)=O | 306.1
benzyl: C#CCC(N)CCc1ccccc1 | C#C[CH2] + N[CH]CCc1ccccc1 | 306.1
methyl: C#CCC(N)CC | C#C[CH2] + CC[CH]N | 306.8
phenyl: C#CCC(N)Cc1ccccc1 | C#C[CH2] + N[CH]Cc1ccccc1 | 307.2